# Isomers, computed (gas phase, 298.15 K)

## C9H14F2N4OS (±0.7 kcal/mol)

isomer: enthalpy above the lowest of these (kcal/mol)
ON[C@@H]1CCc2nnsc2C[C@@H]1NCC(F)F: 12.0
NN(C(F)F)[C@@H](Nc1ccsn1)[C@H]1C[C@H]1CO: 0.0

## C6H9NO3 (±0.2 kcal/mol)

COC(=O)C/N=C\CC=O: 2.4
COC(=O)C/N=C/CC=O: 0.0

## C13H20N4O3 (±0.3 kcal/mol)

O[C@@H](c1nnon1)[C@@H]1CC[C@H]2NC[C@@H]3CCO[C@@H]3[C@H]2C1: 2.6
O[C@@H](c1nnon1)[C@@H]1CC[C@@H]2NC[C@H]3CCO[C@H]3[C@H]2C1: 0.0
O[C@@H](c1nnon1)[C@@H]1CC[C@@H]2NC[C@H]3CCO[C@@H]3[C@H]2C1: 2.1
O[C@@H](c1nnon1)[C@@H]1CC[C@@H]2NC[C@@H]3CCO[C@@H]3[C@@H]2C1: 1.8

## C3HN3O (±0.3 kcal/mol)

C#Cc1nnno1: 56.5
N#Cc1conn1: 17.1
N#Cc1ncno1: 6.8
N#Cc1cnno1: 19.2
C#Cc1nnon1: 67.0
N#Cc1nnco1: 0.0

## C9H14S (±0.2 kcal/mol)

C=C[C@@H]1CCC=C[C@H]1SC: 0.0
C=C[C@@H]1CCC=C[C@@H]1SC: 0.2

## C16H25N (±0.3 kcal/mol)

CC(C)(C)[C@@H]1CCC[C@H](Cc2ccccc2)N1: 0.0
CC(C)(C)[C@@H]1CCC[C@@H](Cc2ccccc2)N1: 2.6

## C4H10N2S (±0.17 kcal/mol)

C/N=C(/S)CCN: 3.3
C/N=C(\S)CCN: 0.0

## C5H9ClSi (±0.3 kcal/mol)

[SiH3]/C=C/C=C/CCl: 15.3
C#CCC[SiH2]CCl: 27.0
C#CCC[C@@H]([SiH3])Cl: 32.2
[SiH3]C1=CCC[C@@H]1Cl: 0.0